Computed electron affinities of radicals (gas phase, 298.15 K, machine-learned potential, ±2 kJ/mol)

radical: anion; electron affinity (kJ/mol)
CC[C]1C(=O)NC1CCO: CC[C-]1C(=O)NC1CCO; 191.4
O=C([CH]Br)C=CCCl: O=C(C=CCCl)[CH-]Br; 238.1
[CH2]S(=O)(=O)c1coc(C=C)n1: C=Cc1nc(S([CH2-])(=O)=O)co1; 240.1
CCC1C(=O)[N]C1CCO: CCC1C(=O)[N-]C1CCO; 294.4